Heats of reaction, computed (isolated molecules, 298.15 K, ±0.03 eV):

reaction: type | heat of reaction (eV) | Gibbs energy of reaction (eV)
C#CCC(=N)c1ccc(C#N)cc1 + ClCl → C#CC(Cl)C(=N)c1ccc(C#N)cc1 + Cl: chlorination of a saturated carbon | -0.998 | -0.966
C=CCNC(=O)CN(C)C + ClCl → C=CC(Cl)NC(=O)CN(C)C + Cl: chlorination of a saturated carbon | -1.346 | -1.305
C=C(COC=CC(F)F)c1ccco1 + O → C=C(COC(O)CC(F)F)c1ccco1: addition of water to the C=C bond | -0.689 | -0.166
O=C(CF)c1cccc([N+](=O)[O-])c1 + O → O=[N+]([O-])c1cccc(C(O)(O)CF)c1: hydration of the carbonyl group | -0.351 | 0.172